Conformers, computed (gas phase, atoms numbered as in the SMILES, hydrogens last, ±0.1 kcal/mol)

FC(F)[C@]12N[C@H](Cl)[C@H](F)[C@]1(F)[C@H](F)CO2

conformer	shape	relative energy (kcal/mol)
1	F1-C2-C4-N5 -166°	0.00
2	F1-C2-C4-N5 56°	1.30
3	F1-C2-C4-N5 52°	4.37

FC(F)[C@]12N[C@H](Cl)[C@H](F)[C@]1(F)[C@@H](F)CO2

conformer	shape	relative energy (kcal/mol)
1	F1-C2-C4-N5 -63°	0.00
2	F1-C2-C4-N5 -73°	0.70
3	F1-C2-C4-N5 50°	3.16
4	F1-C2-C4-N5 56°	4.53
5	F1-C2-C4-N5 48°	6.77

CO[C@H]1CC[C@H](C)[C@](OC)(C(C)=O)[C@H]1C(F)(F)F

conformer	shape	relative energy (kcal/mol)
1	C1-O2-C3-C4 85°; C6-C8-O9-C10 43°; C6-C8-C11-C12 106°; C8-C14-C15-F16 -169°	0.00
2	C1-O2-C3-C4 158°; C6-C8-O9-C10 -178°; C6-C8-C11-C12 60°; C8-C14-C15-F16 78°; O2 on C3 equatorial; C7 on C6 equatorial; O9 on C8 equatorial; C11 on C8 axial; C15 on C14 axial	2.84
3	C1-O2-C3-C4 93°; C6-C8-O9-C10 178°; C6-C8-C11-C12 80°; C8-C14-C15-F16 -18°; O2 on C3 axial; C7 on C6 axial; O9 on C8 axial; C11 on C8 equatorial; C15 on C14 equatorial	2.95
4	C1-O2-C3-C4 76°; C6-C8-O9-C10 -177°; C6-C8-C11-C12 62°; C8-C14-C15-F16 -164°; O2 on C3 equatorial; C7 on C6 equatorial; O9 on C8 equatorial; C11 on C8 axial; C15 on C14 axial	4.37
5	C1-O2-C3-C4 113°; C6-C8-O9-C10 -37°; C6-C8-C11-C12 110°; C8-C14-C15-F16 -49°; O2 on C3 axial; C7 on C6 axial; O9 on C8 axial; C11 on C8 equatorial; C15 on C14 equatorial	4.74